Vibrations, calculated (gas phase, harmonic):

**O=C(O)Cc1cccc(F)c1, C8H7FO2**

Frequencies (harmonic, cm-1): 13, 36, 87, 233, 240, 255, 416, 448, 454, 490, 525, 565, 598, 635, 698, 725, 790, 816, 874, 906, 924, 939, 980, 992, 1021, 1096, 1134, 1168, 1179, 1235, 1285, 1310, 1323, 1340, 1385, 1486, 1487, 1528, 1644, 1661, 1819, 3086, 3149, 3188, 3204, 3205, 3222, 3770
Zero-point energy: 3.693 eV
Entropy at 298.15 K (vibrations below 60 cm^-1 counted as 60): 404.8 J/(mol K)
Rotational constants (GHz): 2.155, 0.673, 0.564

**O=C(O)c1cccc(-c2ccc([N+](=O)[O-])cc2)c1, C13H9NO4**

Frequencies (harmonic, cm-1): 36, 43, 54, 64, 81, 140, 166, 201, 235, 250, 314, 359, 408, 419, 430, 462, 486, 522, 544, 548, 616, 636, 644, 665, 703, 709, 738, 759, 780, 831, 840, 852, 872, 879, 948, 955, 988, 999, 1006, 1016, 1033, 1058, 1115, 1123, 1125, 1134, 1188, 1202, 1209, 1292, 1312, 1328, 1337, 1350, 1385, 1390, 1428, 1477, 1516, 1543, 1583, 1630, 1648, 1652, 1659, 1800, 3185, 3196, 3196, 3203, 3204, 3225, 3235, 3235, 3778
Zero-point energy: 5.404 eV
Entropy at 298.15 K (vibrations below 60 cm^-1 counted as 60): 510.2 J/(mol K)
Rotational constants (GHz): 1.196, 0.168, 0.151

**O=C(O)c1cccc(-c2ccccc2)c1, C13H10O2**

Frequencies (harmonic, cm-1): 49, 52, 83, 102, 165, 199, 273, 287, 358, 401, 412, 430, 484, 530, 554, 616, 622, 628, 641, 707, 710, 726, 758, 786, 832, 846, 860, 929, 949, 955, 990, 1004, 1007, 1013, 1020, 1042, 1068, 1102, 1115, 1122, 1174, 1187, 1203, 1208, 1290, 1310, 1324, 1343, 1360, 1388, 1459, 1489, 1515, 1541, 1622, 1635, 1651, 1658, 1799, 3178, 3181, 3184, 3191, 3198, 3201, 3203, 3210, 3224, 3780
Zero-point energy: 5.340 eV
Entropy at 298.15 K (vibrations below 60 cm^-1 counted as 60): 454.2 J/(mol K)
Rotational constants (GHz): 1.428, 0.318, 0.268